Calculated bond lengths and angles (gas phase, atoms numbered as in the SMILES, hydrogens last)

Cn1nnc(/N=C\c2nnc[nH]2)c1CCCc1cc(N)ccn1:

{"bond": "C1-N2", "length_angstrom": 1.445}
{"bond": "N2:N3", "length_angstrom": 1.339}
{"bond": "N3:N4", "length_angstrom": 1.304}
{"bond": "N4:C5", "length_angstrom": 1.364}
{"bond": "C5-N6", "length_angstrom": 1.382}
{"bond": "N6=C7", "length_angstrom": 1.281}
{"bond": "C7-C8", "length_angstrom": 1.459}
{"bond": "C8:N9", "length_angstrom": 1.324}
{"bond": "N9:N10", "length_angstrom": 1.368}
{"bond": "N10:C11", "length_angstrom": 1.316}
{"bond": "C11:N12", "length_angstrom": 1.349}
{"bond": "C5:C13", "length_angstrom": 1.384}
{"bond": "C13-C14", "length_angstrom": 1.485}
{"bond": "C14-C15", "length_angstrom": 1.534}
{"bond": "C15-C16", "length_angstrom": 1.525}
{"bond": "C16-C17", "length_angstrom": 1.511}
{"bond": "C17:C18", "length_angstrom": 1.389}
{"bond": "C18:C19", "length_angstrom": 1.397}
{"bond": "C19-N20", "length_angstrom": 1.374}
{"bond": "C19:C21", "length_angstrom": 1.399}
{"bond": "C21:C22", "length_angstrom": 1.383}
{"bond": "C22:N23", "length_angstrom": 1.339}
{"bond": "C13:N2", "length_angstrom": 1.346}
{"bond": "N23:C17", "length_angstrom": 1.341}
{"bond": "N12:C8", "length_angstrom": 1.356}

{"angle": "C1-N2-N3", "value_degrees": 119.3}
{"angle": "C1-N2-C13", "value_degrees": 128.5}
{"angle": "N3-N2-C13", "value_degrees": 111.8}
{"angle": "N2-N3-N4", "value_degrees": 107.2}
{"angle": "N3-N4-C5", "value_degrees": 109.2}
{"angle": "N4-C5-N6", "value_degrees": 129.4}
{"angle": "N4-C5-C13", "value_degrees": 108.0}
{"angle": "N6-C5-C13", "value_degrees": 122.5}
{"angle": "C5-N6-C7", "value_degrees": 126.4}
{"angle": "N6-C7-C8", "value_degrees": 132.7}
{"angle": "C7-C8-N9", "value_degrees": 120.7}
{"angle": "C7-C8-N12", "value_degrees": 129.2}
{"angle": "N9-C8-N12", "value_degrees": 110.0}
{"angle": "C8-N9-N10", "value_degrees": 107.3}

C=CCC(=O)/C=C/C(C)=O:

{"bond": "C1=C2", "length_angstrom": 1.331}
{"bond": "C2-C3", "length_angstrom": 1.494}
{"bond": "C3-C4", "length_angstrom": 1.516}
{"bond": "C4=O5", "length_angstrom": 1.214}
{"bond": "C4-C6", "length_angstrom": 1.486}
{"bond": "C6=C7", "length_angstrom": 1.339}
{"bond": "C7-C8", "length_angstrom": 1.486}
{"bond": "C8-C9", "length_angstrom": 1.505}
{"bond": "C8=O10", "length_angstrom": 1.215}

{"angle": "C1-C2-C3", "value_degrees": 123.5}
{"angle": "C2-C3-C4", "value_degrees": 112.7}
{"angle": "C3-C4-O5", "value_degrees": 122.1}
{"angle": "C3-C4-C6", "value_degrees": 118.8}
{"angle": "O5-C4-C6", "value_degrees": 119.0}
{"angle": "C4-C6-C7", "value_degrees": 124.6}
{"angle": "C6-C7-C8", "value_degrees": 124.3}
{"angle": "C7-C8-C9", "value_degrees": 119.2}
{"angle": "C7-C8-O10", "value_degrees": 118.9}
{"angle": "C9-C8-O10", "value_degrees": 121.9}

C1CC[C@H]2CCSC[C@H]2CNC1:

{"bond": "C1-C2", "length_angstrom": 1.527}
{"bond": "C2-C3", "length_angstrom": 1.539}
{"bond": "C3-C4", "length_angstrom": 1.536}
{"bond": "C4-C5", "length_angstrom": 1.530}
{"bond": "C5-C6", "length_angstrom": 1.522}
{"bond": "C6-S7", "length_angstrom": 1.806}
{"bond": "S7-C8", "length_angstrom": 1.807}
{"bond": "C8-C9", "length_angstrom": 1.530}
{"bond": "C9-C10", "length_angstrom": 1.534}
{"bond": "C10-N11", "length_angstrom": 1.455}
{"bond": "N11-C12", "length_angstrom": 1.450}
{"bond": "C12-C1", "length_angstrom": 1.524}
{"bond": "C9-C4", "length_angstrom": 1.537}

{"angle": "C2-C1-C12", "value_degrees": 116.5}
{"angle": "C1-C2-C3", "value_degrees": 116.6}
{"angle": "C2-C3-C4", "value_degrees": 119.5}
{"angle": "C3-C4-C5", "value_degrees": 111.8}
{"angle": "C3-C4-C9", "value_degrees": 115.9}
{"angle": "C5-C4-C9", "value_degrees": 113.0}
{"angle": "C4-C5-C6", "value_degrees": 112.8}
{"angle": "C5-C6-S7", "value_degrees": 112.2}
{"angle": "C6-S7-C8", "value_degrees": 96.7}
{"angle": "S7-C8-C9", "value_degrees": 113.3}
{"angle": "C8-C9-C10", "value_degrees": 110.6}
{"angle": "C8-C9-C4", "value_degrees": 109.5}
{"angle": "C10-C9-C4", "value_degrees": 116.8}
{"angle": "C9-C10-N11", "value_degrees": 115.6}

COC(=O)c1ccc(OC)[nH]1:

{"bond": "C1-O2", "length_angstrom": 1.430}
{"bond": "O2-C3", "length_angstrom": 1.342}
{"bond": "C3=O4", "length_angstrom": 1.213}
{"bond": "C3-C5", "length_angstrom": 1.449}
{"bond": "C5:C6", "length_angstrom": 1.376}
{"bond": "C6:C7", "length_angstrom": 1.418}
{"bond": "C7:C8", "length_angstrom": 1.383}
{"bond": "C8-O9", "length_angstrom": 1.342}
{"bond": "O9-C10", "length_angstrom": 1.420}
{"bond": "C8:N11", "length_angstrom": 1.351}
{"bond": "N11:C5", "length_angstrom": 1.379}

{"angle": "C1-O2-C3", "value_degrees": 114.1}
{"angle": "O2-C3-O4", "value_degrees": 123.8}
{"angle": "O2-C3-C5", "value_degrees": 112.6}
{"angle": "O4-C3-C5", "value_degrees": 123.7}
{"angle": "C3-C5-C6", "value_degrees": 133.5}
{"angle": "C3-C5-N11", "value_degrees": 118.7}
{"angle": "C6-C5-N11", "value_degrees": 107.8}
{"angle": "C5-C6-C7", "value_degrees": 107.8}
{"angle": "C6-C7-C8", "value_degrees": 106.1}
{"angle": "C7-C8-O9", "value_degrees": 132.8}
{"angle": "C7-C8-N11", "value_degrees": 109.3}
{"angle": "O9-C8-N11", "value_degrees": 117.9}
{"angle": "C8-O9-C10", "value_degrees": 113.8}
{"angle": "C8-N11-C5", "value_degrees": 109.0}

CCC(C)(C)[N+](=O)[O-]:

{"bond": "C1-C2", "length_angstrom": 1.522}
{"bond": "C2-C3", "length_angstrom": 1.529}
{"bond": "C3-C4", "length_angstrom": 1.515}
{"bond": "C3-C5", "length_angstrom": 1.522}
{"bond": "C3-N6", "length_angstrom": 1.528}
{"bond": "N6=O7", "length_angstrom": 1.220}
{"bond": "N6-O8", "length_angstrom": 1.222}

{"angle": "C1-C2-C3", "value_degrees": 114.8}
{"angle": "C2-C3-C4", "value_degrees": 113.0}
{"angle": "C2-C3-C5", "value_degrees": 110.6}
{"angle": "C2-C3-N6", "value_degrees": 106.5}
{"angle": "C4-C3-C5", "value_degrees": 111.2}
{"angle": "C4-C3-N6", "value_degrees": 109.0}
{"angle": "C5-C3-N6", "value_degrees": 106.2}
{"angle": "C3-N6-O7", "value_degrees": 118.8}
{"angle": "C3-N6-O8", "value_degrees": 116.6}
{"angle": "O7-N6-O8", "value_degrees": 124.6}